# Tautomeric equilibria (computed, isolated molecules, 298.15 K, machine-learned potential, ±3 kJ/mol)

| tautomer A | tautomer B | ΔH (A to B) (kJ/mol) | ΔG (A to B) (kJ/mol) |
| --- | --- | --- | --- |
| COCNC(=O)NCCc1ccccc1 | COCNC(O)=NCCc1ccccc1 | 72 | 73 |
| COCNC(=O)NCCc1ccccc1 | COCN=C(O)NCCc1ccccc1 | 62 | 63 |